**Vibrations (computed, gas phase, harmonic)**

**O=C(Cc1nnsn1)[C@H]1CC[C@@H]2CCc3sncc3[C@@H]2C1, C14H16N4OS2**

Harmonic vibrations (cm^-1): 12, 22, 42, 58, 63, 80, 116, 145, 205, 214, 240, 259, 281, 304, 329, 339, 357, 393, 407, 456, 496, 502, 516, 537, 564, 584, 614, 625, 632, 655, 708, 744, 751, 776, 790, 806, 836, 852, 872, 877, 899, 908, 912, 923, 935, 940, 984, 1001, 1026, 1041, 1068, 1087, 1100, 1111, 1119, 1145, 1166, 1170, 1179, 1218, 1223, 1236, 1244, 1260, 1281, 1287, 1295, 1316, 1322, 1334, 1350, 1355, 1368, 1371, 1374, 1383, 1391, 1415, 1428, 1452, 1455, 1486, 1489, 1493, 1496, 1500, 1505, 1584, 1772, 3010, 3020, 3021, 3031, 3033, 3037, 3040, 3051, 3074, 3075, 3078, 3087, 3088, 3093, 3145, 3191
Zero-point energy: 7.968 eV
Entropy at 298.15 K (vibrations below 60 cm^-1 counted as 60): 567.8 J/(mol K)
Rotational constants (GHz): 0.361, 0.247, 0.186

**O=C(Cc1nnsn1)N[C@H]1CCNCN1, C7H12N6OS**

Harmonic vibrations (cm^-1): 24, 36, 65, 84, 110, 113, 222, 232, 255, 300, 365, 369, 394, 450, 490, 495, 537, 554, 598, 623, 646, 705, 742, 782, 813, 822, 841, 858, 872, 915, 924, 948, 967, 1007, 1018, 1028, 1092, 1123, 1130, 1160, 1166, 1190, 1218, 1239, 1284, 1305, 1311, 1334, 1350, 1352, 1368, 1385, 1398, 1409, 1460, 1482, 1488, 1491, 1501, 1509, 1515, 1581, 1741, 3022, 3032, 3038, 3042, 3065, 3095, 3106, 3120, 3163, 3493, 3507, 3589
Zero-point energy: 5.893 eV
Entropy at 298.15 K (vibrations below 60 cm^-1 counted as 60): 485.9 J/(mol K)
Rotational constants (GHz): 1.428, 0.235, 0.224

**O=C(Cc1nnsn1)c1nnns1, C4H2N6OS2**

Harmonic vibrations (cm^-1): 26, 35, 61, 65, 139, 181, 246, 298, 324, 460, 478, 553, 604, 608, 633, 669, 680, 694, 752, 818, 867, 876, 924, 928, 981, 1031, 1050, 1160, 1245, 1248, 1262, 1338, 1382, 1437, 1461, 1517, 1765, 3078, 3129
Zero-point energy: 2.170 eV
Entropy at 298.15 K (vibrations below 60 cm^-1 counted as 60): 447.6 J/(mol K)
Rotational constants (GHz): 2.482, 0.265, 0.255

**O=C(Cc1occ2ccccc12)c1cncc2ccccc12, C19H13NO2**

Harmonic vibrations (cm^-1): 10, 13, 36, 60, 90, 136, 168, 173, 208, 213, 243, 293, 361, 374, 397, 437, 450, 458, 463, 494, 514, 533, 550, 557, 573, 609, 629, 644, 684, 693, 708, 748, 754, 764, 765, 789, 806, 815, 846, 866, 883, 911, 919, 929, 971, 972, 985, 989, 990, 997, 1012, 1043, 1060, 1113, 1123, 1153, 1161, 1168, 1177, 1190, 1215, 1240, 1255, 1271, 1278, 1289, 1323, 1343, 1358, 1405, 1408, 1425, 1430, 1443, 1470, 1476, 1492, 1513, 1541, 1584, 1598, 1615, 1622, 1666, 1691, 1733, 3069, 3123, 3148, 3179, 3180, 3187, 3190, 3199, 3204, 3206, 3207, 3249, 3289
Zero-point energy: 7.364 eV
Entropy at 298.15 K (vibrations below 60 cm^-1 counted as 60): 542.0 J/(mol K)
Rotational constants (GHz): 0.454, 0.215, 0.196

**O=C(Cc1onnc1CF)n1ccc2cccnc21, C12H9FN4O2**

Harmonic vibrations (cm^-1): 27, 37, 47, 74, 106, 126, 156, 182, 225, 238, 257, 272, 359, 384, 398, 429, 452, 501, 561, 584, 594, 610, 631, 655, 672, 693, 716, 747, 778, 792, 798, 815, 818, 904, 910, 955, 959, 977, 990, 1009, 1030, 1034, 1064, 1092, 1130, 1148, 1196, 1209, 1230, 1247, 1277, 1288, 1299, 1330, 1363, 1382, 1404, 1418, 1431, 1450, 1458, 1461, 1510, 1517, 1577, 1632, 1647, 1660, 1760, 3080, 3084, 3140, 3142, 3188, 3197, 3216, 3258, 3289
Zero-point energy: 5.534 eV
Entropy at 298.15 K (vibrations below 60 cm^-1 counted as 60): 514.9 J/(mol K)
Rotational constants (GHz): 0.569, 0.381, 0.311